Bond dissociation enthalpy by substituent, computed (gas phase, 298.15 K, ±0.02 eV):

{"substituent": "formyl", "molecule": "C[Si](C)(C)CC(=O)CC(O)C=O", "product": "[CH2]C(=O)C[Si](C)(C)C + O=C[CH]O", "bond_dissociation_enthalpy_ev": 2.954}
{"substituent": "vinyl", "molecule": "C=CC(O)CC(=O)C[Si](C)(C)C", "product": "C=C[CH]O + [CH2]C(=O)C[Si](C)(C)C", "bond_dissociation_enthalpy_ev": 2.973}
{"substituent": "chloromethyl", "molecule": "C[Si](C)(C)CC(=O)CC(O)CCl", "product": "[CH2]C(=O)C[Si](C)(C)C + O[CH]CCl", "bond_dissociation_enthalpy_ev": 3.603}
{"substituent": "H", "molecule": "C[Si](C)(C)CC(=O)CCO", "product": "[CH2]C(=O)C[Si](C)(C)C + [CH2]O", "bond_dissociation_enthalpy_ev": 3.645}
{"substituent": "hydroxymethyl", "molecule": "C[Si](C)(C)CC(=O)CC(O)CO", "product": "[CH2]C(=O)C[Si](C)(C)C + O[CH]CO", "bond_dissociation_enthalpy_ev": 3.648}
{"substituent": "trifluoromethyl", "molecule": "C[Si](C)(C)CC(=O)CC(O)C(F)(F)F", "product": "[CH2]C(=O)C[Si](C)(C)C + O[CH]C(F)(F)F", "bond_dissociation_enthalpy_ev": 3.674}
{"substituent": "benzyl", "molecule": "C[Si](C)(C)CC(=O)CC(O)Cc1ccccc1", "product": "[CH2]C(=O)C[Si](C)(C)C + O[CH]Cc1ccccc1", "bond_dissociation_enthalpy_ev": 3.704}

{"substituent": "dimethylamino", "molecule": "CC(=O)NCCCN(C)C", "product": "[CH2]CNC(C)=O + [CH2]N(C)C", "bond_dissociation_enthalpy_ev": 3.631}
{"substituent": "mercapto", "molecule": "CC(=O)NCCCS", "product": "[CH2]CNC(C)=O + [CH2]S", "bond_dissociation_enthalpy_ev": 3.676}
{"substituent": "formyl", "molecule": "CC(=O)NCCCC=O", "product": "[CH2]CNC(C)=O + [CH2]C=O", "bond_dissociation_enthalpy_ev": 3.692}
{"substituent": "methoxycarbonyl", "molecule": "COC(=O)CCCNC(C)=O", "product": "[CH2]C(=O)OC + [CH2]CNC(C)=O", "bond_dissociation_enthalpy_ev": 3.820}
{"substituent": "hydroxy", "molecule": "CC(=O)NCCCO", "product": "[CH2]CNC(C)=O + [CH2]O", "bond_dissociation_enthalpy_ev": 3.836}
{"substituent": "methoxy", "molecule": "COCCCNC(C)=O", "product": "[CH2]OC + [CH2]CNC(C)=O", "bond_dissociation_enthalpy_ev": 3.850}
{"substituent": "H", "molecule": "CCCNC(C)=O", "product": "[CH3] + [CH2]CNC(C)=O", "bond_dissociation_enthalpy_ev": 3.914}
{"substituent": "benzyl", "molecule": "CC(=O)NCCCCc1ccccc1", "product": "[CH2]CNC(C)=O + [CH2]Cc1ccccc1", "bond_dissociation_enthalpy_ev": 3.953}
{"substituent": "carbamoyl", "molecule": "CC(=O)NCCCC(N)=O", "product": "[CH2]CNC(C)=O + [CH2]C(N)=O", "bond_dissociation_enthalpy_ev": 3.965}
{"substituent": "bromo", "molecule": "CC(=O)NCCCBr", "product": "[CH2]CNC(C)=O + [CH2]Br", "bond_dissociation_enthalpy_ev": 3.978}
{"substituent": "nitro", "molecule": "CC(=O)NCCC[N+](=O)[O-]", "product": "[CH2]CNC(C)=O + [CH2][N+](=O)[O-]", "bond_dissociation_enthalpy_ev": 4.039}
{"substituent": "fluoro", "molecule": "CC(=O)NCCCF", "product": "[CH2]CNC(C)=O + [CH2]F", "bond_dissociation_enthalpy_ev": 4.051}

{"substituent": "tert-butyl", "molecule": "CC(C)(C)CS(=O)(=O)NCCc1ccccc1", "product": "CC(C)(C)CS(=O)(=O)[N]CCc1ccccc1 + [H]", "bond_dissociation_enthalpy_ev": 4.374}
{"substituent": "amino", "molecule": "NCS(=O)(=O)NCCc1ccccc1", "product": "NCS(=O)(=O)[N]CCc1ccccc1 + [H]", "bond_dissociation_enthalpy_ev": 4.387}
{"substituent": "cyclopropyl", "molecule": "O=S(=O)(CC1CC1)NCCc1ccccc1", "product": "O=S(=O)(CC1CC1)[N]CCc1ccccc1 + [H]", "bond_dissociation_enthalpy_ev": 4.414}
{"substituent": "vinyl", "molecule": "C=CCS(=O)(=O)NCCc1ccccc1", "product": "C=CCS(=O)(=O)[N]CCc1ccccc1 + [H]", "bond_dissociation_enthalpy_ev": 4.415}
{"substituent": "ethyl", "molecule": "CCCS(=O)(=O)NCCc1ccccc1", "product": "CCCS(=O)(=O)[N]CCc1ccccc1 + [H]", "bond_dissociation_enthalpy_ev": 4.451}
{"substituent": "mercapto", "molecule": "O=S(=O)(CS)NCCc1ccccc1", "product": "O=S(=O)(CS)[N]CCc1ccccc1 + [H]", "bond_dissociation_enthalpy_ev": 4.458}
{"substituent": "methylthio", "molecule": "CSCS(=O)(=O)NCCc1ccccc1", "product": "CSCS(=O)(=O)[N]CCc1ccccc1 + [H]", "bond_dissociation_enthalpy_ev": 4.464}
{"substituent": "trifluoromethyl", "molecule": "O=S(=O)(CC(F)(F)F)NCCc1ccccc1", "product": "O=S(=O)(CC(F)(F)F)[N]CCc1ccccc1 + [H]", "bond_dissociation_enthalpy_ev": 4.499}
{"substituent": "carboxy", "molecule": "O=C(O)CS(=O)(=O)NCCc1ccccc1", "product": "O=C(O)CS(=O)(=O)[N]CCc1ccccc1 + [H]", "bond_dissociation_enthalpy_ev": 4.503}
{"substituent": "carbamoyl", "molecule": "NC(=O)CS(=O)(=O)NCCc1ccccc1", "product": "NC(=O)CS(=O)(=O)[N]CCc1ccccc1 + [H]", "bond_dissociation_enthalpy_ev": 4.504}
{"substituent": "acetoxy", "molecule": "CC(=O)OCS(=O)(=O)NCCc1ccccc1", "product": "CC(=O)OCS(=O)(=O)[N]CCc1ccccc1 + [H]", "bond_dissociation_enthalpy_ev": 4.551}
{"substituent": "acetamido", "molecule": "CC(=O)NCS(=O)(=O)NCCc1ccccc1", "product": "CC(=O)NCS(=O)(=O)[N]CCc1ccccc1 + [H]", "bond_dissociation_enthalpy_ev": 4.574}